Molecules relaxed and distorted: calculated positions (Å); atoms in the order of the SMILES, hydrogens last

COc1ccc([C@H]2C[C@@H]2/C=C\N)cc1

Relaxed:
{"atoms": ["C", "O", "C", "C", "C", "C", "C", "C", "C", "C", "C", "N", "C", "C", "H", "H", "H", "H", "H", "H", "H", "H", "H", "H", "H", "H", "H", "H", "H"],
 "positions": [[-0.553, 3.494, -3.448], [-1.168, 2.237, -3.251], [-0.912, 1.609, -2.071], [-0.096, 2.115, -1.067], [0.088, 1.377, 0.103], [-0.523, 0.145, 0.301], [-0.281, -0.613, 1.551], [-1.322, -1.528, 2.14], [-0.095, -2.123, 1.525], [0.958, -2.733, 2.372], [2.26, -2.521, 2.13], [2.749, -1.783, 1.061], [-1.343, -0.344, -0.726], [-1.535, 0.372, -1.894], [0.535, 3.409, -3.436], [-0.879, 3.838, -4.425], [-0.868, 4.211, -2.687], [0.398, 3.069, -1.173], [0.721, 1.784, 0.882], [0.341, -0.098, 2.271], [-2.259, -1.618, 1.609], [-1.4, -1.555, 3.217], [-0.235, -2.56, 0.541], [0.677, -3.385, 3.186], [3.019, -2.983, 2.748], [2.082, -1.158, 0.635], [3.646, -1.355, 1.206], [-1.841, -1.299, -0.614], [-2.167, -0.006, -2.684]]}

272.1 kcal/mol higher:
{"atoms": ["C", "O", "C", "C", "C", "C", "C", "C", "C", "C", "C", "N", "C", "C", "H", "H", "H", "H", "H", "H", "H", "H", "H", "H", "H", "H", "H", "H", "H"],
 "positions": [[-0.6, 3.481, -3.299], [-1.347, 2.193, -3.19], [-1.069, 1.789, -2.07], [-0.177, 2.0, -0.985], [0.037, 1.427, 0.093], [-0.612, 0.145, 0.217], [-0.341, -0.76, 1.48], [-1.528, -1.366, 2.046], [0.06, -2.065, 1.36], [1.088, -2.74, 2.356], [2.168, -2.341, 2.052], [2.812, -1.771, 1.053], [-1.314, -0.417, -0.825], [-1.4, 0.49, -1.747], [0.511, 3.382, -3.385], [-0.927, 3.755, -4.498], [-0.995, 4.171, -2.469], [0.308, 3.111, -1.259], [0.789, 1.686, 0.703], [0.336, -0.118, 2.265], [-2.279, -1.657, 1.507], [-1.526, -1.613, 3.047], [-0.175, -2.607, 0.641], [0.524, -3.566, 3.085], [3.116, -3.036, 2.633], [2.14, -1.234, 0.667], [3.687, -1.482, 1.168], [-1.834, -1.24, -0.628], [-2.358, -0.047, -2.571]]}

CC(=O)C[C@H](O)C(=O)CC1CC1

12.1 kcal/mol higher:
{"atoms": ["C", "C", "O", "C", "C", "O", "C", "O", "C", "C", "C", "C", "H", "H", "H", "H", "H", "H", "H", "H", "H", "H", "H", "H", "H", "H"],
 "positions": [[1.857, 3.541, 0.41], [0.634, 2.674, 0.364], [0.053, 2.327, 1.375], [0.155, 2.234, -1.001], [-0.739, 1.008, -0.912], [-1.953, 1.265, -0.241], [0.034, -0.17, -0.311], [1.236, -0.236, -0.446], [-0.77, -1.221, 0.413], [-0.02, -2.507, 0.592], [-0.089, -3.54, -0.494], [-0.794, -3.773, 0.816], [1.786, 4.344, -0.324], [2.716, 2.927, 0.137], [1.998, 3.945, 1.407], [1.016, 2.039, -1.638], [-0.405, 3.062, -1.444], [-1.016, 0.694, -1.922], [-1.7, 1.62, 0.62], [-1.057, -0.787, 1.376], [-1.897, -1.409, -0.23], [0.928, -2.419, 1.101], [0.796, -4.118, -0.708], [-0.702, -3.314, -1.355], [-1.872, -3.704, 0.822], [-0.382, -4.51, 1.488]]}

Relaxed:
{"atoms": ["C", "C", "O", "C", "C", "O", "C", "O", "C", "C", "C", "C", "H", "H", "H", "H", "H", "H", "H", "H", "H", "H", "H", "H", "H", "H"],
 "positions": [[1.857, 3.541, 0.41], [0.634, 2.674, 0.364], [0.053, 2.327, 1.375], [0.155, 2.234, -1.001], [-0.739, 1.008, -0.912], [-1.953, 1.265, -0.241], [0.034, -0.17, -0.311], [1.236, -0.236, -0.446], [-0.77, -1.221, 0.413], [-0.02, -2.507, 0.592], [-0.089, -3.54, -0.494], [-0.794, -3.773, 0.816], [1.786, 4.344, -0.324], [2.716, 2.927, 0.137], [1.998, 3.945, 1.407], [1.016, 2.039, -1.638], [-0.405, 3.062, -1.444], [-1.016, 0.694, -1.922], [-1.7, 1.62, 0.62], [-1.057, -0.787, 1.376], [-1.709, -1.378, -0.123], [0.928, -2.419, 1.101], [0.796, -4.118, -0.708], [-0.702, -3.314, -1.355], [-1.872, -3.704, 0.822], [-0.382, -4.51, 1.488]]}

C/N=C(/CO)C(F)(F)F

91.2 kcal/mol higher:
{"atoms": ["C", "N", "C", "C", "O", "C", "F", "F", "F", "H", "H", "H", "H", "H", "H"],
 "positions": [[1.993, -0.086, -0.225], [0.799, 0.722, -0.089], [-0.321, 0.023, -0.036], [-1.627, 0.969, 0.047], [-1.1, 2.379, 0.039], [-0.529, -1.402, -0.05], [-1.877, -1.793, 0.102], [-0.144, -1.903, -1.182], [0.048, -2.077, 1.019], [2.619, 0.301, -0.862], [1.923, -1.097, -0.181], [2.625, 0.258, 0.845], [-2.096, 0.818, 0.842], [-2.118, 0.856, -0.637], [-0.151, 2.438, 0.071]]}

Relaxed:
{"atoms": ["C", "N", "C", "C", "O", "C", "F", "F", "F", "H", "H", "H", "H", "H", "H"],
 "positions": [[2.063, -0.105, -0.066], [0.82, 0.642, -0.012], [-0.32, 0.101, 0.014], [-1.538, 0.99, 0.069], [-1.178, 2.339, 0.082], [-0.577, -1.4, -0.012], [-1.884, -1.662, 0.034], [-0.096, -1.962, -1.124], [-0.01, -2.015, 1.031], [2.611, 0.229, -0.945], [1.957, -1.186, -0.098], [2.652, 0.172, 0.807], [-2.116, 0.738, 0.963], [-2.173, 0.77, -0.794], [-0.211, 2.352, 0.051]]}

NC[C@H]1CC[C@@H](OC(F)(F)F)C1

12.6 kcal/mol higher:
{"atoms": ["N", "C", "C", "C", "C", "C", "O", "C", "F", "F", "F", "C", "H", "H", "H", "H", "H", "H", "H", "H", "H", "H", "H", "H"],
 "positions": [[2.925, 0.279, -1.408], [1.931, 0.832, -0.569], [0.581, 0.472, -1.064], [0.225, -1.081, -1.008], [-1.171, -1.2, -0.716], [-1.482, -0.079, 0.283], [-0.925, -0.603, 1.56], [-1.557, -0.181, 2.624], [-0.951, -0.652, 3.732], [-1.638, 1.16, 2.786], [-2.866, -0.579, 2.711], [-0.619, 1.086, -0.209], [3.882, 0.598, -1.164], [2.986, -0.724, -1.325], [2.053, 1.922, -0.614], [1.977, 0.562, 0.493], [0.422, 0.794, -2.102], [0.575, -1.554, -1.961], [0.878, -1.487, -0.2], [-1.509, -2.141, -0.343], [-1.773, -0.982, -1.656], [-2.499, 0.17, 0.407], [-1.245, 1.774, -0.844], [-0.238, 1.673, 0.593]]}

Relaxed:
{"atoms": ["N", "C", "C", "C", "C", "C", "O", "C", "F", "F", "F", "C", "H", "H", "H", "H", "H", "H", "H", "H", "H", "H", "H", "H"],
 "positions": [[2.949, 0.257, -1.41], [1.913, 0.845, -0.562], [0.535, 0.458, -1.065], [0.284, -1.061, -1.018], [-1.211, -1.184, -0.737], [-1.453, -0.083, 0.277], [-0.922, -0.577, 1.541], [-1.564, -0.171, 2.633], [-0.933, -0.644, 3.695], [-1.622, 1.165, 2.743], [-2.833, -0.603, 2.68], [-0.603, 1.083, -0.221], [3.862, 0.588, -1.132], [2.961, -0.749, -1.298], [2.024, 1.93, -0.605], [1.991, 0.551, 0.494], [0.455, 0.797, -2.099], [0.587, -1.564, -1.933], [0.842, -1.501, -0.187], [-1.523, -2.159, -0.367], [-1.786, -0.953, -1.636], [-2.503, 0.163, 0.418], [-1.222, 1.743, -0.829], [-0.227, 1.669, 0.617]]}

C/C(=C/CN)c1ccc(C)cc1

19.5 kcal/mol higher:
{"atoms": ["C", "C", "C", "C", "N", "C", "C", "C", "C", "C", "C", "C", "H", "H", "H", "H", "H", "H", "H", "H", "H", "H", "H", "H", "H", "H", "H"],
 "positions": [[2.164, -2.011, 0.564], [1.006, -1.127, 0.935], [0.642, -0.933, 2.232], [-0.432, -0.058, 2.763], [0.061, 0.7, 3.873], [0.356, -0.383, -0.204], [1.078, 0.338, -1.086], [0.417, 0.995, -2.139], [-0.932, 0.874, -2.335], [-1.653, 1.555, -3.54], [-1.634, 0.069, -1.439], [-0.978, -0.526, -0.384], [2.992, -1.444, 0.051], [2.625, -2.401, 1.499], [1.867, -2.779, -0.033], [1.132, -1.491, 2.975], [-1.304, -0.639, 3.084], [-0.849, 0.595, 1.932], [0.763, 1.304, 3.592], [-0.762, 1.263, 4.288], [2.16, 0.444, -0.957], [1.043, 1.609, -2.902], [-0.947, 1.792, -4.298], [-2.052, 2.538, -3.156], [-2.382, 0.934, -3.951], [-2.734, -0.022, -1.635], [-1.589, -1.151, 0.301]]}

Relaxed:
{"atoms": ["C", "C", "C", "C", "N", "C", "C", "C", "C", "C", "C", "C", "H", "H", "H", "H", "H", "H", "H", "H", "H", "H", "H", "H", "H", "H", "H"],
 "positions": [[2.175, -1.978, 0.593], [1.013, -1.091, 0.946], [0.616, -0.953, 2.22], [-0.468, -0.061, 2.738], [0.041, 0.68, 3.898], [0.34, -0.413, -0.189], [1.073, 0.345, -1.105], [0.448, 0.98, -2.171], [-0.927, 0.866, -2.371], [-1.607, 1.571, -3.511], [-1.657, 0.094, -1.469], [-1.036, -0.535, -0.396], [2.95, -1.419, 0.067], [2.616, -2.416, 1.486], [1.857, -2.781, -0.073], [1.155, -1.496, 2.989], [-1.306, -0.667, 3.087], [-0.844, 0.582, 1.938], [0.772, 1.313, 3.601], [-0.694, 1.249, 4.297], [2.142, 0.454, -0.976], [1.039, 1.568, -2.862], [-0.902, 1.793, -4.31], [-2.04, 2.515, -3.18], [-2.413, 0.966, -3.923], [-2.724, -0.024, -1.61], [-1.619, -1.142, 0.283]]}

COP(=O)(CC(=O)OCN(C)C)OC

Relaxed:
{"atoms": ["C", "O", "P", "O", "C", "C", "O", "O", "C", "N", "C", "C", "O", "C", "H", "H", "H", "H", "H", "H", "H", "H", "H", "H", "H", "H", "H", "H", "H", "H"],
 "positions": [[-3.149, -0.783, 0.555], [-1.734, -1.025, 0.509], [-1.11, -1.66, -0.801], [-1.812, -2.836, -1.307], [-0.982, -0.328, -2.007], [-0.598, 0.99, -1.389], [-1.401, 1.77, -0.939], [0.727, 1.157, -1.388], [1.253, 2.329, -0.665], [1.707, 2.021, 0.633], [2.785, 1.047, 0.655], [0.647, 1.678, 1.57], [0.39, -1.847, -0.362], [0.704, -2.91, 0.551], [-3.688, -1.64, 0.158], [-3.402, -0.633, 1.599], [-3.38, 0.116, -0.012], [-1.966, -0.23, -2.46], [-0.263, -0.642, -2.762], [0.465, 3.074, -0.631], [2.084, 2.651, -1.285], [3.572, 1.358, -0.03], [3.202, 1.001, 1.66], [2.447, 0.045, 0.369], [1.061, 1.664, 2.577], [0.201, 0.698, 1.365], [-0.139, 2.428, 1.521], [0.33, -2.667, 1.544], [0.266, -3.844, 0.206], [1.784, -2.988, 0.571]]}

6.8 kcal/mol higher:
{"atoms": ["C", "O", "P", "O", "C", "C", "O", "O", "C", "N", "C", "C", "O", "C", "H", "H", "H", "H", "H", "H", "H", "H", "H", "H", "H", "H", "H", "H", "H", "H"],
 "positions": [[-3.149, -0.783, 0.555], [-1.734, -1.025, 0.509], [-1.11, -1.66, -0.801], [-1.812, -2.836, -1.307], [-0.982, -0.328, -2.007], [-0.598, 0.99, -1.389], [-1.401, 1.77, -0.939], [0.727, 1.157, -1.388], [1.253, 2.329, -0.665], [1.707, 2.021, 0.633], [2.744, 1.051, 0.555], [0.647, 1.678, 1.57], [0.39, -1.847, -0.362], [0.704, -2.91, 0.551], [-3.688, -1.64, 0.158], [-3.402, -0.633, 1.599], [-3.38, 0.116, -0.012], [-1.966, -0.23, -2.46], [-0.263, -0.642, -2.762], [0.465, 3.074, -0.631], [2.084, 2.651, -1.285], [3.572, 1.358, -0.03], [3.202, 1.001, 1.66], [2.447, 0.045, 0.369], [1.061, 1.664, 2.577], [0.201, 0.698, 1.365], [-0.139, 2.428, 1.521], [0.33, -2.667, 1.544], [0.266, -3.844, 0.206], [1.784, -2.988, 0.571]]}

C#CB(O)O

Relaxed:
{"atoms": ["C", "C", "B", "O", "O", "H", "H", "H"],
 "positions": [[-0.591, -1.753, 0.636], [-0.225, -0.667, 0.245], [0.243, 0.716, -0.259], [0.327, 1.785, 0.571], [0.588, 0.921, -1.554], [-0.914, -2.705, 0.978], [0.074, 1.572, 1.469], [0.498, 0.13, -2.085]]}

2.7 kcal/mol higher:
{"atoms": ["C", "C", "B", "O", "O", "H", "H", "H"],
 "positions": [[-0.597, -1.776, 0.623], [-0.237, -0.64, 0.231], [0.271, 0.724, -0.262], [0.311, 1.794, 0.557], [0.6, 0.912, -1.554], [-0.942, -2.698, 0.984], [0.103, 1.562, 1.48], [0.501, 0.122, -2.09]]}